# Calculated conformers (isolated molecules, atoms numbered as in the SMILES, hydrogens last, ±0.1 kcal/mol)

## CC(=O)CCC(=O)/C=C/O

{"conformer": "1", "shape": "C1-C2-C4-C5 148°; C2-C4-C5-C6 -66°; C4-C5-C6-O7 -2°; C5-C6-C8-C9 180°; C8-C9-O10-H20 0°", "delta_e_kcal_per_mol": 0.00}
{"conformer": "2", "shape": "C1-C2-C4-C5 152°; C2-C4-C5-C6 -67°; C4-C5-C6-O7 -3°; C5-C6-C8-C9 -1°; C8-C9-O10-H20 0°", "delta_e_kcal_per_mol": 0.01}
{"conformer": "3", "shape": "C1-C2-C4-C5 180°; C2-C4-C5-C6 180°; C4-C5-C6-O7 0°; C5-C6-C8-C9 0°; C8-C9-O10-H20 0°", "delta_e_kcal_per_mol": 1.03}
{"conformer": "4", "shape": "C1-C2-C4-C5 -180°; C2-C4-C5-C6 180°; C4-C5-C6-O7 0°; C5-C6-C8-C9 -180°; C8-C9-O10-H20 0°", "delta_e_kcal_per_mol": 1.06}

## CC(=O)CCC(=O)/C=C\O

{"conformer": "1", "shape": "C1-C2-C4-C5 156°; C2-C4-C5-C6 -66°; C4-C5-C6-O7 -7°; C5-C6-C8-C9 179°; C8-C9-O10-H20 0°; hydrogen bond O10-H···O7 1.70 Å", "delta_e_kcal_per_mol": 0.00}
{"conformer": "2", "shape": "C1-C2-C4-C5 -150°; C2-C4-C5-C6 66°; C4-C5-C6-O7 2°; C5-C6-C8-C9 179°; C8-C9-O10-H20 0°; hydrogen bond O10-H···O7 1.69 Å", "delta_e_kcal_per_mol": 0.00}
{"conformer": "3", "shape": "C1-C2-C4-C5 180°; C2-C4-C5-C6 180°; C4-C5-C6-O7 1°; C5-C6-C8-C9 -180°; C8-C9-O10-H20 0°; hydrogen bond O10-H···O7 1.69 Å", "delta_e_kcal_per_mol": 1.02}

## CC(=O)N/C(O)=C\C(=O)CBr

{"conformer": "1", "shape": "C1-C2-N4-C5 178°; C2-N4-C5-O6 1°; N4-C5-O6-H16 0°; C5-C7-C8-O9 -1°; C7-C8-C10-Br11 -68°; hydrogen bond N4-H···O9 1.76 Å; hydrogen bond O6-H···O3 1.67 Å", "delta_e_kcal_per_mol": 0.00}
{"conformer": "2", "shape": "C1-C2-N4-C5 179°; C2-N4-C5-O6 0°; N4-C5-O6-H16 0°; C5-C7-C8-O9 1°; C7-C8-C10-Br11 68°; hydrogen bond N4-H···O9 1.77 Å; hydrogen bond O6-H···O3 1.68 Å", "delta_e_kcal_per_mol": 0.03}

19
CC(=O)N/C(O)=C\C(=O)CBr conformer 1, 0.00 kcal/mol
C 2.2760 2.2599 -0.3259
C 1.6979 1.3617 0.7263
O 2.1370 1.3134 1.8701
N 0.6579 0.5798 0.3092
C 0.0005 -0.3542 1.0845
O 0.3877 -0.5027 2.3357
C -1.0194 -1.0937 0.5579
C -1.4486 -0.9409 -0.8010
O -0.9733 -0.1372 -1.6142
C -2.5908 -1.8186 -1.2614
Br -2.0251 -3.6767 -1.3234
H 1.4992 2.6682 -0.9685
H 2.8281 3.0584 0.1570
H 2.9596 1.6794 -0.9447
H 0.2867 0.6257 -0.6453
H 1.1311 0.1278 2.4929
H -1.4888 -1.8276 1.1926
H -3.4318 -1.7825 -0.5757
H -2.8836 -1.5401 -2.2660

19
CC(=O)N/C(O)=C\C(=O)CBr conformer 2, 0.03 kcal/mol
C 0.5046 -0.7967 -3.0840
C 0.2502 0.4195 -2.2449
O 0.1708 1.5488 -2.7156
N 0.1224 0.1754 -0.9060
C -0.1001 1.1332 0.0625
O -0.1964 2.3906 -0.3212
C -0.2135 0.7757 1.3754
C -0.1078 -0.5870 1.8063
O 0.1021 -1.5562 1.0652
C -0.2400 -0.8470 3.2902
Br -2.0576 -0.4823 3.8737
H -0.2443 -1.5607 -2.8839
H 0.4813 -0.5142 -4.1302
H 1.4813 -1.2115 -2.8381
H 0.1849 -0.7698 -0.5137
H -0.0888 2.4109 -1.3023
H -0.4084 1.5554 2.0937
H -0.0413 -1.8907 3.4984
H 0.4005 -0.1935 3.8745

## CC(=O)N/C(O)=C\C(=O)CN(C)C

{"conformer": "1", "shape": "C1-C2-N4-C5 179°; C2-N4-C5-O6 0°; N4-C5-O6-H18 0°; C5-C7-C8-O9 -1°; C7-C8-C10-N11 -29°; hydrogen bond N4-H···O9 1.74 Å; hydrogen bond O6-H···O3 1.67 Å", "delta_e_kcal_per_mol": 0.00}
{"conformer": "2", "shape": "C1-C2-N4-C5 179°; C2-N4-C5-O6 0°; N4-C5-O6-H18 0°; C5-C7-C8-O9 0°; C7-C8-C10-N11 -180°; hydrogen bond N4-H···O9 1.76 Å; hydrogen bond O6-H···O3 1.67 Å", "delta_e_kcal_per_mol": 1.76}
{"conformer": "3", "shape": "C1-C2-N4-C5 -178°; C2-N4-C5-O6 -1°; N4-C5-O6-H18 0°; C5-C7-C8-O9 2°; C7-C8-C10-N11 -177°; hydrogen bond N4-H···O9 1.76 Å; hydrogen bond O6-H···O3 1.67 Å", "delta_e_kcal_per_mol": 1.97}
{"conformer": "4", "shape": "C1-C2-N4-C5 -180°; C2-N4-C5-O6 -1°; N4-C5-O6-H18 0°; C5-C7-C8-O9 1°; C7-C8-C10-N11 101°; hydrogen bond N4-H···O9 1.73 Å; hydrogen bond O6-H···O3 1.67 Å", "delta_e_kcal_per_mol": 2.30}
{"conformer": "5", "shape": "C1-C2-N4-C5 180°; C2-N4-C5-O6 1°; N4-C5-O6-H18 0°; C5-C7-C8-O9 0°; C7-C8-C10-N11 -123°; hydrogen bond N4-H···O9 1.73 Å; hydrogen bond O6-H···O3 1.68 Å", "delta_e_kcal_per_mol": 3.05}

## CC(=O)N/C(O)=C\C(=O)C[Si](C)(C)C

{"conformer": "1", "shape": "C1-C2-N4-C5 179°; C2-N4-C5-O6 0°; N4-C5-O6-H19 0°; C5-C7-C8-O9 0°; C7-C8-C10-Si11 -91°; hydrogen bond N4-H···O9 1.73 Å; hydrogen bond O6-H···O3 1.67 Å", "delta_e_kcal_per_mol": 0.00}
{"conformer": "2", "shape": "C1-C2-N4-C5 180°; C2-N4-C5-O6 0°; N4-C5-O6-H19 0°; C5-C7-C8-O9 0°; C7-C8-C10-Si11 96°; hydrogen bond N4-H···O9 1.73 Å; hydrogen bond O6-H···O3 1.67 Å", "delta_e_kcal_per_mol": 0.05}
{"conformer": "3", "shape": "C1-C2-N4-C5 -178°; C2-N4-C5-O6 0°; N4-C5-O6-H19 0°; C5-C7-C8-O9 0°; C7-C8-C10-Si11 87°; hydrogen bond N4-H···O9 1.73 Å; hydrogen bond O6-H···O3 1.68 Å", "delta_e_kcal_per_mol": 0.07}

## CC(=O)N/C(O)=C\C(=O)Cc1ccncc1

{"conformer": "1", "shape": "C1-C2-N4-C5 -178°; C2-N4-C5-O6 1°; N4-C5-O6-H21 -1°; C5-C7-C8-O9 -1°; C7-C8-C10-C11 -89°; hydrogen bond N4-H···O9 1.75 Å; hydrogen bond O6-H···O3 1.67 Å", "delta_e_kcal_per_mol": 0.00}
{"conformer": "2", "shape": "C1-C2-N4-C5 178°; C2-N4-C5-O6 1°; N4-C5-O6-H21 0°; C5-C7-C8-O9 -1°; C7-C8-C10-C11 -83°; hydrogen bond N4-H···O9 1.75 Å; hydrogen bond O6-H···O3 1.67 Å", "delta_e_kcal_per_mol": 0.01}
{"conformer": "3", "shape": "C1-C2-N4-C5 178°; C2-N4-C5-O6 1°; N4-C5-O6-H21 0°; C5-C7-C8-O9 0°; C7-C8-C10-C11 84°; hydrogen bond N4-H···O9 1.75 Å; hydrogen bond O6-H···O3 1.67 Å", "delta_e_kcal_per_mol": 0.01}
{"conformer": "4", "shape": "C1-C2-N4-C5 179°; C2-N4-C5-O6 1°; N4-C5-O6-H21 0°; C5-C7-C8-O9 -2°; C7-C8-C10-C11 -91°; hydrogen bond N4-H···O9 1.75 Å; hydrogen bond O6-H···O3 1.67 Å", "delta_e_kcal_per_mol": 0.04}
{"conformer": "5", "shape": "C1-C2-N4-C5 178°; C2-N4-C5-O6 0°; N4-C5-O6-H21 0°; C5-C7-C8-O9 0°; C7-C8-C10-C11 30°; hydrogen bond N4-H···O9 1.74 Å; hydrogen bond O6-H···O3 1.67 Å", "delta_e_kcal_per_mol": 0.46}